Conformers, computed (gas phase, atoms numbered as in the SMILES, hydrogens last, ±0.1 kcal/mol)

C[C@@H]1NC[C@@]1(O)C(=O)OCO

conformer: shape | energy above the lowest (kcal/mol)
1: C4-C5-O6-H19 139°; C4-C5-C7-O8 -139°; C5-C7-O9-C10 177°; C7-O9-C10-O11 68°; O9-C10-O11-H22 -74°; hydrogen bond O6-H···O8 2.02 Å; hydrogen bond O11-H···O8 2.23 Å | 0.00
2: C4-C5-O6-H19 161°; C4-C5-C7-O8 28°; C5-C7-O9-C10 -177°; C7-O9-C10-O11 68°; O9-C10-O11-H22 -75°; hydrogen bond O11-H···O8 2.23 Å | 1.22
3: C4-C5-O6-H19 168°; C4-C5-C7-O8 15°; C5-C7-O9-C10 -178°; C7-O9-C10-O11 68°; O9-C10-O11-H22 -75°; hydrogen bond O11-H···O8 2.24 Å | 2.09
4: C4-C5-O6-H19 172°; C4-C5-C7-O8 27°; C5-C7-O9-C10 -175°; C7-O9-C10-O11 -68°; O9-C10-O11-H22 74°; hydrogen bond O11-H···O8 2.24 Å | 2.77

C[C@@H]1NC[C@]1(O)C(=O)OCO

1: C4-C5-O6-H19 -162°; C4-C5-C7-O8 -24°; C5-C7-O9-C10 178°; C7-O9-C10-O11 -68°; O9-C10-O11-H22 75°; hydrogen bond O11-H···O8 2.24 Å | 0.00
2: C4-C5-O6-H19 -159°; C4-C5-C7-O8 -24°; C5-C7-O9-C10 175°; C7-O9-C10-O11 68°; O9-C10-O11-H22 -74°; hydrogen bond O11-H···O8 2.23 Å | 0.24
3: C4-C5-O6-H19 -147°; C4-C5-C7-O8 151°; C5-C7-O9-C10 -176°; C7-O9-C10-O11 -174°; O9-C10-O11-H22 -66°; hydrogen bond O6-H···O8 2.05 Å | 1.63
4: C4-C5-O6-H19 -144°; C4-C5-C7-O8 147°; C5-C7-O9-C10 -177°; C7-O9-C10-O11 176°; O9-C10-O11-H22 73°; hydrogen bond O6-H···O8 2.05 Å | 2.15
5: C4-C5-O6-H19 48°; C4-C5-C7-O8 -11°; C5-C7-O9-C10 179°; C7-O9-C10-O11 -67°; O9-C10-O11-H22 74°; hydrogen bond O11-H···O8 2.20 Å | 2.30